Geometry and vibrations, calculated (gas phase, Å, at the energy minimum)

C#Cc1nnnc(OC)c1B(O)O, C6H6BN3O3

19
C#Cc1nnnc(OC)c1B(O)O
H -0.855 -3.141 -2.319
H -0.566 -1.604 -3.187
O 1.470 -0.254 2.492
C -1.023 -2.070 -2.319
O -0.395 -1.600 -1.114
C 0.514 2.330 1.525
H -2.084 -1.841 -2.304
H 1.372 0.694 2.606
H 0.598 -2.337 0.330
H 1.310 3.571 3.249
C 0.939 2.984 2.445
N -1.171 1.782 -1.545
N -1.084 0.469 -1.748
O 1.024 -2.068 1.148
N -0.652 2.342 -0.492
C -0.003 1.572 0.422
C 0.150 0.197 0.312
C -0.455 -0.286 -0.864
B 0.911 -0.739 1.362

Frequencies (harmonic, cm-1): 53, 55, 111, 153, 157, 197, 197, 252, 269, 334, 344, 359, 434, 506, 516, 559, 591, 618, 665, 671, 676, 682, 685, 697, 833, 856, 942, 1015, 1066, 1091, 1107, 1116, 1184, 1202, 1257, 1287, 1360, 1399, 1468, 1495, 1495, 1508, 1563, 1568, 2172, 3075, 3165, 3187, 3454, 3816, 3828
Zero-point energy: 343 kJ/mol
Entropy at 298.15 K (vibrations below 60 cm^-1 counted as 60): 450.7 J/(mol K)
Rotational constants (GHz): 1.128, 0.756, 0.454

C[C@@H](CCC(=O)O)OC(=O)Cc1ccc(F)cc1, C13H15FO4

33
C[C@@H](CCC(=O)O)OC(=O)Cc1ccc(F)cc1
H 1.150 -1.896 -1.366
O 2.677 2.132 3.185
H 1.979 -0.680 -2.349
H 3.844 0.393 -0.230
C 1.798 -0.164 -0.270
H -1.764 0.053 -2.339
H 2.905 -1.712 -1.250
C -3.970 -1.864 0.190
C -2.454 -0.042 -0.311
C -3.101 -1.594 -2.055
H 2.865 1.663 4.007
F -4.577 -3.342 -1.530
C -2.386 -0.479 -1.634
C 1.966 -1.176 -1.379
H 1.809 2.409 0.859
C -1.643 1.143 0.151
H -3.300 -0.421 1.622
C -3.880 -2.265 -1.130
C 2.880 0.899 -0.290
H -4.591 -2.417 0.878
O 3.510 0.214 2.384
C 3.026 1.299 2.187
H -2.112 1.620 1.006
H -1.541 1.867 -0.657
C -3.247 -0.746 0.592
C -0.267 0.687 0.578
H 2.837 1.418 -1.249
O 0.509 0.467 -0.494
H 1.768 -0.650 0.703
H -3.063 -1.941 -3.076
H 3.522 2.701 0.708
C 2.778 1.913 0.837
O 0.074 0.514 1.721

Frequencies (harmonic, cm-1): 15, 20, 25, 40, 67, 77, 95, 116, 152, 189, 232, 237, 257, 299, 322, 354, 406, 421, 427, 432, 463, 471, 517, 524, 546, 622, 636, 645, 653, 706, 735, 800, 815, 830, 834, 850, 874, 880, 931, 954, 970, 977, 984, 989, 1036, 1046, 1107, 1111, 1140, 1157, 1165, 1178, 1190, 1222, 1225, 1266, 1284, 1295, 1320, 1325, 1332, 1342, 1353, 1391, 1419, 1429, 1435, 1450, 1470, 1475, 1483, 1498, 1506, 1552, 1645, 1659, 1787, 1815, 3044, 3049, 3061, 3078, 3098, 3113, 3118, 3132, 3135, 3143, 3187, 3189, 3216, 3217, 3775
Zero-point energy: 694 kJ/mol
Entropy at 298.15 K (vibrations below 60 cm^-1 counted as 60): 564.3 J/(mol K)
Rotational constants (GHz): 0.931, 0.182, 0.169

CO/C(CP(C)C)=N/CCO, C7H16NO2P

27
CO/C(CP(C)C)=N/CCO
H -0.061 0.309 2.101
C 1.425 -1.205 -2.027
H 1.495 -1.218 -3.110
C -2.256 0.519 0.328
H -0.193 -2.123 2.300
H 1.983 -2.366 1.390
H -1.751 -0.396 0.013
C 0.796 0.349 -0.377
H 2.395 -1.406 -1.578
C 0.303 1.741 -0.152
H -2.242 0.582 1.415
O 1.855 -2.423 2.342
C 0.832 -0.287 1.895
H 0.810 2.415 -0.843
H -3.299 0.473 0.014
H -1.346 0.592 -2.414
C 0.728 -1.618 2.612
H 0.540 2.065 0.859
H 0.715 -1.951 -1.677
H -2.754 1.680 -2.448
P -1.521 2.031 -0.413
C -1.699 1.596 -2.186
N 1.017 -0.561 0.478
H 1.702 0.254 2.275
H 0.688 -1.469 3.690
O 0.981 0.108 -1.693
H -1.143 2.310 -2.793

Frequencies (harmonic, cm-1): 7, 23, 79, 100, 116, 150, 180, 193, 210, 229, 232, 254, 264, 324, 328, 355, 458, 485, 530, 562, 656, 690, 725, 763, 770, 818, 840, 902, 923, 930, 960, 972, 1052, 1097, 1111, 1116, 1175, 1184, 1220, 1230, 1243, 1268, 1319, 1327, 1336, 1384, 1388, 1443, 1458, 1464, 1465, 1476, 1477, 1480, 1488, 1491, 1511, 1516, 1724, 3004, 3018, 3027, 3038, 3053, 3066, 3072, 3102, 3114, 3125, 3128, 3129, 3130, 3136, 3167, 3781
Zero-point energy: 607 kJ/mol
Entropy at 298.15 K (vibrations below 60 cm^-1 counted as 60): 493.1 J/(mol K)
Rotational constants (GHz): 1.329, 0.578, 0.462